Calculated geometry (gas phase, Å, at the energy minimum)

c1sc(CCN2CC[C@H]3CCOCC[C@H]32)nc1CNC1CC1, C17H27N3OS

49
c1sc(CCN2CC[C@H]3CCOCC[C@H]32)nc1CNC1CC1 C17H27N3OS
H 0.19 -0.64 0.19
C -2.13 -2.86 1.18
C -2.10 -4.33 0.80
C -0.37 -5.50 -0.66
H -2.55 -4.96 1.55
C -0.56 -4.81 -2.01
H 0.47 -3.09 1.62
N -0.26 1.94 0.11
C 0.87 -2.92 -1.84
H 1.40 5.16 1.57
H -2.65 -4.47 -0.13
C -1.80 0.04 0.42
C 1.23 -3.02 -0.36
C 1.09 4.00 -0.07
C 1.99 6.91 -1.17
H -0.23 -5.20 1.44
H 1.41 7.93 0.70
H 3.31 5.60 0.02
C -1.35 1.45 0.63
C -0.60 -4.64 0.58
H -1.94 -2.72 2.26
H 0.95 4.18 -1.14
C 2.26 7.54 0.17
H -0.43 -0.87 1.82
O 0.61 -4.15 -2.47
H 1.75 -2.10 -0.08
N 1.25 5.30 0.57
H 1.97 3.35 0.03
H 1.96 -3.83 -0.23
C 0.07 -3.24 0.60
H 0.01 -2.25 -1.95
H 3.19 8.08 0.30
H -1.05 -6.34 -0.60
C -1.08 3.78 1.25
H 0.97 6.88 -1.50
S -2.25 2.57 1.58
H -1.17 4.79 1.62
N -1.03 -2.30 0.39
C -0.10 3.27 0.45
H -0.78 -5.55 -2.77
H -2.69 -0.15 1.04
C -0.69 -0.94 0.75
C 2.32 6.06 0.01
H -3.07 -2.37 0.93
H 2.73 7.02 -1.95
H -1.39 -4.09 -1.97
H 1.71 -2.49 -2.38
H -2.09 -0.10 -0.62
H 0.64 -5.92 -0.65

Rotational constants (GHz): 0.525, 0.090, 0.080

c1sc(CCN2CC[C@H]3CCOCC[C@@H]32)nc1CNC1CC1, C17H27N3OS

49
c1sc(CCN2CC[C@H]3CCOCC[C@@H]32)nc1CNC1CC1 C17H27N3OS
H -3.43 1.40 -1.20
H -4.67 -1.94 1.22
C -2.50 1.00 -0.80
C -1.80 -0.68 0.93
H 0.44 -2.44 1.58
C -0.01 -0.33 2.68
C -0.18 0.34 -1.61
H 5.26 3.54 -2.88
H -2.97 -1.68 -1.27
H -3.76 -3.19 0.37
C 4.11 2.27 -1.47
H -2.88 -1.50 2.57
H -0.83 1.18 1.44
O -0.28 -1.58 3.30
C 2.00 -0.64 -1.25
H 0.83 -0.45 1.99
C -2.52 -1.85 1.60
C 1.78 0.54 -0.61
C -1.19 0.28 1.94
H -4.51 -0.86 -0.92
H 2.42 2.29 -2.88
H 3.68 3.07 0.33
C -0.25 -2.68 2.40
H -1.58 1.52 -2.66
H 0.30 0.34 3.48
H -1.00 -1.09 0.28
C 3.49 2.18 -2.84
C -3.56 -1.19 -0.48
C 2.76 1.26 0.26
H -1.97 0.57 2.64
H 3.93 1.50 -3.55
H -2.12 -3.75 2.52
H 2.27 1.53 1.20
C -3.74 -2.15 0.69
N 3.23 2.49 -0.37
H 3.73 4.30 -2.23
C -1.59 0.65 -2.00
H -2.01 1.79 -0.23
N 0.53 1.09 -0.82
H 4.98 1.64 -1.29
H 3.58 0.57 0.50
N -2.86 -0.07 0.12
C -1.62 -3.06 1.84
C 4.28 3.40 -2.44
S 0.63 -1.09 -2.16
H 2.90 -1.24 -1.24
H -1.46 -3.59 0.90
H 0.18 -3.52 2.95
H -2.01 -0.18 -2.57

Rotational constants (GHz): 0.461, 0.165, 0.145